# Calculated proton affinities (isolated molecules, 298.15 K, machine-learned potential, ±0.5 kcal/mol)

## ON=Cc1cnn[nH]1

ion formed           atom  proton affinity (kcal/mol)
ON=Cc1c[nH+]n[nH]1   N     214.4
ON=Cc1cn[nH+][nH]1   N     203.4
[OH2+]N=Cc1cnn[nH]1  O     167.3

## CC([SiH3])OO

ion formed        atom  proton affinity (kcal/mol)
CC([SiH3])[OH+]O  O     181.1

## C=CN(C)CF

ion formed     atom  proton affinity (kcal/mol)
C=C[NH+](C)CF  N     206.6

## Cc1cc(CO)cs1

ion formed         atom  proton affinity (kcal/mol)
Cc1cc(C[OH2+])cs1  O     192.6

## C=CCCC(C)OC

ion formed       atom  proton affinity (kcal/mol)
C=CCCC(C)[OH+]C  O     205.6

## OCc1cnc(S)nc1

ion formed          atom  proton affinity (kcal/mol)
OCc1cnc(S)[nH+]c1   N     218.1
OCc1cnc([SH2+])nc1  S     186.7
[OH2+]Cc1cnc(S)nc1  O     183.1

## BrC1OCOO1

ion formed     atom  proton affinity (kcal/mol)
BrC1OOC[OH+]1  O     168.8
BrC1OC[OH+]O1  O     164.8

## COCOCC#N

ion formed    atom  proton affinity (kcal/mol)
C[OH+]COCC#N  O     189.4
COCOCC#[NH+]  N     188.2

## CSc1ccc(O)cn1

ion formed          atom  proton affinity (kcal/mol)
CSc1ccc(O)c[nH+]1   N     223.1
C[SH+]c1ccc(O)cn1   S     202.0
CSc1ccc([OH2+])cn1  O     174.6

## C#CC1CC(C#N)CS1

ion formed           atom  proton affinity (kcal/mol)
C#CC1CC(C#N)C[SH+]1  S     192.4
C#CC1CC(C#[NH+])CS1  N     190.9